Calculated conformers (gas phase, atoms numbered as in the SMILES, hydrogens last, from a machine-learned potential, ±0.4 kJ/mol)

c1ccc(OCc2nc3c(s2)CC[C@@H]2NCCC[C@@H]32)cc1

conformer: shape | energy above the lowest (kJ/mol)
- 1: C3-C4-O5-C6 3°; C4-O5-C6-C7 70°; O5-C6-C7-N8 -146°; C13 on C14 equatorial; C9 on C19 equatorial | 0.00
- 2: C3-C4-O5-C6 1°; C4-O5-C6-C7 72°; O5-C6-C7-N8 -150°; C13 on C14 equatorial; C9 on C19 equatorial | 3.55
- 3: C3-C4-O5-C6 3°; C4-O5-C6-C7 178°; O5-C6-C7-N8 166°; C13 on C14 equatorial; C9 on C19 equatorial | 3.76
- 4: C3-C4-O5-C6 -2°; C4-O5-C6-C7 -178°; O5-C6-C7-N8 106°; C13 on C14 equatorial; C9 on C19 equatorial | 6.89
- 5: C3-C4-O5-C6 -177°; C4-O5-C6-C7 177°; O5-C6-C7-N8 164°; C13 on C14 equatorial; C9 on C19 equatorial | 7.08

c1ccc(OCc2ncccn2)nc1

- 1: C3-C4-O5-C6 -176°; C4-O5-C6-C7 71°; O5-C6-C7-N8 10° | 0.00
- 2: C3-C4-O5-C6 180°; C4-O5-C6-C7 -180°; O5-C6-C7-N8 90° | 5.82
- 3: C3-C4-O5-C6 -180°; C4-O5-C6-C7 178°; O5-C6-C7-N8 107° | 6.09
- 4: C3-C4-O5-C6 -180°; C4-O5-C6-C7 179°; O5-C6-C7-N8 174° | 8.24

c1ccc(OCc2ncco2)cc1

- 1: C3-C4-O5-C6 178°; C4-O5-C6-C7 -71°; O5-C6-C7-N8 126° | 0.00
- 2: C3-C4-O5-C6 -177°; C4-O5-C6-C7 -75°; O5-C6-C7-N8 124° | 0.04
- 3: C3-C4-O5-C6 -2°; C4-O5-C6-C7 -179°; O5-C6-C7-N8 -116° | 3.23
- 4: C3-C4-O5-C6 -1°; C4-O5-C6-C7 86°; O5-C6-C7-N8 94° | 7.47

c1ccc(OCc2nnc3c(n2)CCCC3)cc1

- 1: C3-C4-O5-C6 6°; C4-O5-C6-C7 68°; O5-C6-C7-N8 -132° | 0.00
- 2: C3-C4-O5-C6 177°; C4-O5-C6-C7 -70°; O5-C6-C7-N8 130° | 0.02
- 3: C3-C4-O5-C6 178°; C4-O5-C6-C7 -71°; O5-C6-C7-N8 131° | 0.02
- 4: C3-C4-O5-C6 2°; C4-O5-C6-C7 175°; O5-C6-C7-N8 110° | 4.20

c1ccc(OCn2nnnc2Oc2cccc3oncc23)cc1

- 1: C3-C4-O5-C6 -135°; C4-O5-C6-N7 63°; O5-C6-N7-N8 73°; N10-C11-O12-C13 -27°; C11-O12-C13-C14 138° | 0.00
- 2: C3-C4-O5-C6 -14°; C4-O5-C6-N7 -58°; O5-C6-N7-N8 127°; N10-C11-O12-C13 -23°; C11-O12-C13-C14 127° | 0.05
- 3: C3-C4-O5-C6 17°; C4-O5-C6-N7 58°; O5-C6-N7-N8 -125°; N10-C11-O12-C13 28°; C11-O12-C13-C14 -136° | 0.18
- 4: C3-C4-O5-C6 88°; C4-O5-C6-N7 66°; O5-C6-N7-N8 76°; N10-C11-O12-C13 -7°; C11-O12-C13-C14 -125° | 2.35

c1ccc(Oc2ccc(Oc3conn3)c3cnccc23)cc1

- 1: C3-C4-O5-C6 -96°; C4-O5-C6-C7 1°; C8-C9-O10-C11 9°; C9-O10-C11-C12 -116° | 0.00
- 2: C3-C4-O5-C6 -55°; C4-O5-C6-C7 -24°; C8-C9-O10-C11 -1°; C9-O10-C11-C12 111° | 1.03
- 3: C3-C4-O5-C6 106°; C4-O5-C6-C7 -10°; C8-C9-O10-C11 -101°; C9-O10-C11-C12 4° | 2.54
- 4: C3-C4-O5-C6 10°; C4-O5-C6-C7 -105°; C8-C9-O10-C11 -97°; C9-O10-C11-C12 2° | 4.16
- 5: C3-C4-O5-C6 9°; C4-O5-C6-C7 -107°; C8-C9-O10-C11 100°; C9-O10-C11-C12 -3° | 5.14